**Conformers, computed (gas phase, atoms numbered as in the SMILES, hydrogens last, ±0.004 eV)**

**CC(=O)Nc1ccc(NC(C)=O)cc1**

| conformer | shape | relative energy (eV) |
| --- | --- | --- |
| 1 | C1-C2-N4-C5 -179°; C2-N4-C5-C6 179°; C7-C8-N9-C10 2°; C8-N9-C10-C11 179° | 0.000 |
| 2 | C1-C2-N4-C5 178°; C2-N4-C5-C6 -173°; C7-C8-N9-C10 -173°; C8-N9-C10-C11 177° | 0.040 |
| 3 | C1-C2-N4-C5 1°; C2-N4-C5-C6 127°; C7-C8-N9-C10 -4°; C8-N9-C10-C11 -177° | 0.117 |
| 4 | C1-C2-N4-C5 0°; C2-N4-C5-C6 -1°; C7-C8-N9-C10 5°; C8-N9-C10-C11 175° | 0.184 |
| 5 | C1-C2-N4-C5 0°; C2-N4-C5-C6 -180°; C7-C8-N9-C10 -1°; C8-N9-C10-C11 -179° | 0.188 |

**CO/C=C/c1cccc(OC(F)(F)F)c1**

| conformer | shape | relative energy (eV) |
| --- | --- | --- |
| 1 | C1-O2-C3-C4 0°; C3-C4-C5-C6 164°; C8-C9-O10-C11 -97°; C9-O10-C11-F12 56° | 0.000 |
| 2 | C1-O2-C3-C4 -1°; C3-C4-C5-C6 -20°; C8-C9-O10-C11 0°; C9-O10-C11-F12 61° | 0.020 |
| 3 | C1-O2-C3-C4 2°; C3-C4-C5-C6 -158°; C8-C9-O10-C11 -172°; C9-O10-C11-F12 -64° | 0.020 |
| 4 | C1-O2-C3-C4 1°; C3-C4-C5-C6 -158°; C8-C9-O10-C11 -5°; C9-O10-C11-F12 -177° | 0.020 |
| 5 | C1-O2-C3-C4 -1°; C3-C4-C5-C6 -24°; C8-C9-O10-C11 179°; C9-O10-C11-F12 -61° | 0.022 |